# Calculated conformers of CC[Si@@](C)(CC(=O)O)[C@@]12Cc3[nH]nnc3C[C@H]1SCC[C@H](F)C2 (gas phase, atoms numbered as in the SMILES, hydrogens last, machine-learned potential, ±0.1 kcal/mol)

conformer	shape	relative energy (kcal/mol)
1	C1-C2-Si3-C4 -57°; C2-Si3-C5-C6 56°; Si3-C5-C6-O7 -23°; C5-C6-O8-H34 179°; C2-Si3-C9-C10 76°	0.00
2	C1-C2-Si3-C4 -57°; C2-Si3-C5-C6 175°; Si3-C5-C6-O7 -105°; C5-C6-O8-H34 -176°; C2-Si3-C9-C10 25°	0.52
3	C1-C2-Si3-C4 -40°; C2-Si3-C5-C6 -41°; Si3-C5-C6-O7 96°; C5-C6-O8-H34 179°; C2-Si3-C9-C10 -43°	0.85
4	C1-C2-Si3-C4 -26°; C2-Si3-C5-C6 -55°; Si3-C5-C6-O7 -82°; C5-C6-O8-H34 -179°; C2-Si3-C9-C10 -158°	1.01